**Isomers of C5H7ClN2O, calculated (isolated molecules, 298.15 K, ±0.018 eV)**

{"isomer": "N#C[C@](N)(Cl)C[C@@H]1CO1", "relative_enthalpy_ev": 1.805}
{"isomer": "CC#CNC(=O)NCCl", "relative_enthalpy_ev": 1.372}
{"isomer": "CN(C)c1nc(Cl)co1", "relative_enthalpy_ev": 1.066}
{"isomer": "OCCc1c[nH]c(Cl)n1", "relative_enthalpy_ev": 0.411}
{"isomer": "CC(=O)N[C@H](Cl)CC#N", "relative_enthalpy_ev": 0.000}